Computed heats of reaction (isolated molecules, 298.15 K, ±0.6 kcal/mol)

reaction: ΔH (kcal/mol), ΔG (kcal/mol), log10 K
OOC1CC(Cl)(Cl)CO1 + Cl (hydrogen chloride) -> OOC1CC(Cl)CO1 + ClCl (chlorine): 26.5, 25.7, -18.9
OOC1CC(O)CO1 + Cl (hydrogen chloride) -> OOC1CC(Cl)CO1 + O (water): -2.8, -3.7, 2.7
OOC1C=CCO1 + Cl (hydrogen chloride) -> OOC1CC(Cl)CO1: -14.9, -4.0, 2.9
OOC1(Cl)CC(Cl)CO1 + Cl (hydrogen chloride) -> OOC1CC(Cl)CO1 + ClCl (chlorine): 29.0, 28.4, -20.8
OOC1CC=CO1 + Cl (hydrogen chloride) -> OOC1CC(Cl)CO1: -11.7, -0.9, 0.7
OC1CC(Cl)CO1 + O (water) -> OOC1CC(Cl)CO1 + [H][H] (hydrogen): 75.5, 78.0, -57.2
O=C1CC(Cl)CO1 + O (water) -> OOC1CC(Cl)CO1: 70.7, 81.7, -59.9
OC1CC(Cl)CO1 + CS(C)=O (dimethyl sulfoxide) -> OOC1CC(Cl)CO1 + CSC (dimethyl sulfide): 45.0, 44.9, -32.9
OOC1CCC(Cl)O1 + Cl (hydrogen chloride) -> OOC1CCCO1 + ClCl (chlorine): 33.2, 32.5, -23.8
OC1CCCO1 + O (water) -> OOC1CCCO1 + [H][H] (hydrogen): 75.3, 77.9, -57.1
OOC1OCCC1Cl + Cl (hydrogen chloride) -> OOC1CCCO1 + ClCl (chlorine): 28.1, 27.5, -20.2
O=C1CCCO1 + O (water) -> OOC1CCCO1: 71.4, 82.2, -60.3
OC1CCCO1 + CS(C)=O (dimethyl sulfoxide) -> OOC1CCCO1 + CSC (dimethyl sulfide): 44.8, 44.8, -32.8